# Calculated reaction thermochemistry (gas phase, 298.15 K, from a machine-learned potential, ±0.6 kcal/mol)

reaction	heat of reaction (kcal/mol)
Oc1cscc1O + chlorine, ClCl -> Oc1csc(Cl)c1O + hydrogen chloride, Cl	-26.4
Oc1cscc1O + nitric acid, O[N+](=O)[O-] -> O=[N+]([O-])c1scc(O)c1O + water, O	-32.9